Bond dissociation enthalpy by substituent, computed (isolated molecules, 298.15 K, machine-learned potential, ±0.5 kcal/mol)

substituent	molecule	product	bond dissociation enthalpy (kcal/mol)
methyl	CCCCCCC1CC1	[CH2]CCC + [CH2]CC1CC1	88.2
aminomethyl	NCCCCCCC1CC1	[CH2]CCCN + [CH2]CC1CC1	88.3
ethyl	CCCCCCCC1CC1	[CH2]CCCC + [CH2]CC1CC1	88.3
methylthio	CSCCCCCC1CC1	[CH2]CCSC + [CH2]CC1CC1	88.4
cyclopropyl	C(CCC1CC1)CCC1CC1	[CH2]CCC1CC1 + [CH2]CC1CC1	88.4
benzyl	c1ccc(CCCCCCC2CC2)cc1	[CH2]CCCc1ccccc1 + [CH2]CC1CC1	88.7
amino	NCCCCCC1CC1	[CH2]CCN + [CH2]CC1CC1	88.8
dimethylamino	CN(C)CCCCCC1CC1	[CH2]CCN(C)C + [CH2]CC1CC1	88.8
mercapto	SCCCCCC1CC1	[CH2]CCS + [CH2]CC1CC1	88.8
hydroxy	OCCCCCC1CC1	[CH2]CCO + [CH2]CC1CC1	88.8
H	CCCCCC1CC1	[CH2]CC + [CH2]CC1CC1	88.8
isopropyl	CC(C)CCCCCC1CC1	[CH2]CCC(C)C + [CH2]CC1CC1	88.9
acetyl	CC(=O)CCCCCC1CC1	[CH2]CCC(C)=O + [CH2]CC1CC1	88.9
carboxy	O=C(O)CCCCCC1CC1	[CH2]CCC(=O)O + [CH2]CC1CC1	89.0
tert-butyl	CC(C)(C)CCCCCC1CC1	[CH2]CCC(C)(C)C + [CH2]CC1CC1	89.0
hydroxymethyl	OCCCCCCC1CC1	[CH2]CCCO + [CH2]CC1CC1	89.0
formyl	O=CCCCCCC1CC1	[CH2]CCC=O + [CH2]CC1CC1	89.0
vinyl	C=CCCCCCC1CC1	[CH2]CCC=C + [CH2]CC1CC1	89.0
methylsulfonyl	CS(=O)(=O)CCCCCC1CC1	[CH2]CCS(C)(=O)=O + [CH2]CC1CC1	89.0
acetamido	CC(=O)NCCCCCC1CC1	[CH2]CCNC(C)=O + [CH2]CC1CC1	89.0
methoxy	COCCCCCC1CC1	[CH2]CCOC + [CH2]CC1CC1	89.1
ethynyl	C#CCCCCCC1CC1	C#CCC[CH2] + [CH2]CC1CC1	89.1
fluoro	FCCCCCC1CC1	[CH2]CCF + [CH2]CC1CC1	89.2
bromo	BrCCCCCC1CC1	[CH2]CCBr + [CH2]CC1CC1	89.2
carbamoyl	NC(=O)CCCCCC1CC1	[CH2]CCC(N)=O + [CH2]CC1CC1	89.2
phenyl	c1ccc(CCCCCC2CC2)cc1	[CH2]CCc1ccccc1 + [CH2]CC1CC1	89.3
acetoxy	CC(=O)OCCCCCC1CC1	[CH2]CCOC(C)=O + [CH2]CC1CC1	89.3
chloro	ClCCCCCC1CC1	[CH2]CCCl + [CH2]CC1CC1	89.3
trifluoromethyl	FC(F)(F)CCCCCC1CC1	[CH2]CCC(F)(F)F + [CH2]CC1CC1	89.4
methoxycarbonyl	COC(=O)CCCCCC1CC1	[CH2]CCC(=O)OC + [CH2]CC1CC1	89.4
cyano	N#CCCCCCC1CC1	[CH2]CCC#N + [CH2]CC1CC1	89.5
nitro	O=[N+]([O-])CCCCCC1CC1	[CH2]CC[N+](=O)[O-] + [CH2]CC1CC1	89.6